## Enthalpies of isomers of C7H12S2 (computed, gas phase, 298.15 K, ±0.19 kcal/mol)

isomer: ΔH relative to the lowest isomer listed (kcal/mol)
- C1C[C@@H]2SCC[C@@H]2CS1: 1.0
- C1C[C@@H]2SCC[C@H]2CS1: 0.0